Isomers (calculated, gas phase, 298.15 K)

C9H12O2 (±0.02 eV):

isomer: relative enthalpy (eV)
C#CC[C@@H](C=C)OC(=O)CC: 0.000
C#CCC(=O)C[C@@H](O)C(=C)C: 0.381

C10H8F4O2 (±0.011 eV):

Fc1ccc(/C=C\OCOC(F)(F)F)cc1: 0.000
Fc1ccc(/C=C/OCOC(F)(F)F)cc1: 0.039

C17H27N (±0.012 eV):

CC(C)(C)[C@@H]1CCCC[C@@H]1NCc1ccccc1: 0.000
CC(C)(C)[C@@H]1CCCC[C@H]1NCc1ccccc1: 0.058

C18H23N3O2 (±0.04 eV):

CC[C@@H](C)c1nc(C(=O)Nc2nccc3c2CCCC3)oc1C: 0.000
Nc1ccnc([C@@H](Cc2ccccc2)O[C@H]2CCCCOC2)n1: 1.236
CC(=O)[C@@H]1C[C@@H]2CO[C@@H]2C[C@H]([C@@H](C)c2cccc3c[nH]nc23)N1: 2.429
CN(C)[C@@]12C[C@@H]1N[C@H](OCc1ccnc3ccccc13)CCO2: 2.888
NCCOc1ccc(/C=N/O)c(C#C[C@@H]2C[C@@H]3CCCC[C@@H]32)n1: 4.657
CC(C)OC#COc1ccccc1[C@@H](C)c1cc(N(C)C)n[nH]1: 4.751

C17H24O (±0.012 eV):

OCC[C@@H]1CCCC[C@H](/C=C/c2ccccc2)C1: 0.000
OCC[C@@H]1CCCC[C@@H](/C=C/c2ccccc2)C1: 0.020
OCC[C@@H]1CCCC[C@@H](/C=C\c2ccccc2)C1: 0.068
OCC[C@@H]1CCCC[C@H](/C=C\c2ccccc2)C1: 0.077

C12H22N5OP (±0.04 eV):

CP(C)n1cc(/C=N/[C@@H]2COC[C@H]2CN)nc1CN: 0.000
C[C@@H]1CC[C@H]1N(C)[C@H](C(=O)Nc1nc[nH]n1)P(C)C: 0.291
C[P@@](CNCC1(NO)CCNCC1)c1ccnnc1: 2.635

C8H9NO2 (±0.009 eV):

C#CCC(=O)/C=C\NC(C)=O: 0.000
C#CCC(=O)/C=C/NC(C)=O: 0.258

C7H11F3O (±0.009 eV):

O[C@@H]1CCCC[C@H]1C(F)(F)F: 0.000
O[C@@H]1CCCC[C@@H]1C(F)(F)F: 0.156